Conformers (calculated, gas phase, atoms numbered as in the SMILES, hydrogens last, ±0.1 kcal/mol):

**C[S@](=O)C/C(O)=C\C1CC1**

| conformer | shape | ΔE (kcal/mol) |
| --- | --- | --- |
| 1 | C1-S2-C4-C5 57°; S2-C4-C5-O6 59°; C4-C5-O6-H16 -28°; C5-C7-C8-C9 -126°; hydrogen bond O6-H···O3 1.84 Å | 0.00 |
| 2 | C1-S2-C4-C5 57°; S2-C4-C5-O6 56°; C4-C5-O6-H16 -26°; C5-C7-C8-C9 87°; hydrogen bond O6-H···O3 1.82 Å | 0.16 |
| 3 | C1-S2-C4-C5 169°; S2-C4-C5-O6 -63°; C4-C5-O6-H16 29°; C5-C7-C8-C9 -128°; hydrogen bond O6-H···O3 1.89 Å | 1.41 |

**CC(C)[C@H](CO)CCc1ccccc1**

| conformer | shape | ΔE (kcal/mol) |
| --- | --- | --- |
| 1 | C1-C2-C4-C5 -173°; C2-C4-C5-O6 -63°; C4-C5-O6-H25 180°; C2-C4-C7-C8 180°; C4-C7-C8-C9 56° | 0.00 |
| 2 | C1-C2-C4-C5 71°; C2-C4-C5-O6 65°; C4-C5-O6-H25 -63°; C2-C4-C7-C8 -153°; C4-C7-C8-C9 65° | 0.10 |
| 3 | C1-C2-C4-C5 71°; C2-C4-C5-O6 -78°; C4-C5-O6-H25 -83°; C2-C4-C7-C8 -168°; C4-C7-C8-C9 -81° | 0.33 |
| 4 | C1-C2-C4-C5 -54°; C2-C4-C5-O6 -177°; C4-C5-O6-H25 -49°; C2-C4-C7-C8 -105°; C4-C7-C8-C9 -61° | 0.38 |
| 5 | C1-C2-C4-C5 -61°; C2-C4-C5-O6 170°; C4-C5-O6-H25 180°; C2-C4-C7-C8 -57°; C4-C7-C8-C9 -174° | 0.68 |

**CO/C=C(\C1CC1)C(C)(C)C**

| conformer | shape | ΔE (kcal/mol) |
| --- | --- | --- |
| 1 | C1-O2-C3-C4 -158°; C3-C4-C5-C6 36°; C3-C4-C8-C9 0° | 0.00 |
| 2 | C1-O2-C3-C4 173°; C3-C4-C5-C6 -36°; C3-C4-C8-C9 -119° | 0.50 |
| 3 | C1-O2-C3-C4 -169°; C3-C4-C5-C6 -102°; C3-C4-C8-C9 -117° | 0.57 |
| 4 | C1-O2-C3-C4 -77°; C3-C4-C5-C6 -32°; C3-C4-C8-C9 -120° | 2.69 |

**C=C[C@H](OC/C=C/Cl)c1cccs1**

| conformer | shape | ΔE (kcal/mol) |
| --- | --- | --- |
| 1 | C1-C2-C3-O4 2°; C2-C3-O4-C5 177°; C3-O4-C5-C6 -66°; O4-C5-C6-C7 122°; C2-C3-C9-C10 -117° | 0.00 |
| 2 | C1-C2-C3-O4 -1°; C2-C3-O4-C5 170°; C3-O4-C5-C6 177°; O4-C5-C6-C7 -2°; C2-C3-C9-C10 -114° | 0.80 |
| 3 | C1-C2-C3-O4 -1°; C2-C3-O4-C5 165°; C3-O4-C5-C6 -81°; O4-C5-C6-C7 -9°; C2-C3-C9-C10 -116° | 0.85 |
| 4 | C1-C2-C3-O4 1°; C2-C3-O4-C5 174°; C3-O4-C5-C6 -174°; O4-C5-C6-C7 -121°; C2-C3-C9-C10 -116° | 0.95 |
| 5 | C1-C2-C3-O4 -125°; C2-C3-O4-C5 171°; C3-O4-C5-C6 180°; O4-C5-C6-C7 -119°; C2-C3-C9-C10 -107° | 1.45 |

**N#C[C@H]1CC(=O)N(C=O)C1**

| conformer | shape | ΔE (kcal/mol) |
| --- | --- | --- |
| 1 | C5-N7-C8-O9 177° | 0.00 |
| 2 | C5-N7-C8-O9 -176° | 0.54 |

**C[Si](C)(C)[C@H]1[C@H]2[C@H](C(F)F)[C@H]21**

| conformer | shape | ΔE (kcal/mol) |
| --- | --- | --- |
| 1 | C1-Si2-C5-C6 144°; C6-C7-C8-F9 87° | 0.00 |
| 2 | C1-Si2-C5-C6 -14°; C6-C7-C8-F9 -32° | 0.71 |